**Calculated electron affinities of radicals (gas phase, 298.15 K, machine-learned potential, ±0.5 kcal/mol)**

radical: anion; electron affinity (kcal/mol)
[O]CC1C2C=CC=CC21: [O-]CC1C2C=CC=CC21; 49.5
CCOC1=C[N]N=C1: CCOc1cn[n-]c1; 56.7
[S]c1ccnc(Cl)c1: [S-]c1ccnc(Cl)c1; 72.7